**Computed electron affinities of radicals (gas phase, 298.15 K, ±2 kJ/mol)**

radical: anion; electron affinity (kJ/mol)
- CCc1cc(Br)cc([N]C(C)=O)c1: CCc1cc(Br)cc([N-]C(C)=O)c1; 282.3
- [CH2]C(=O)Nc1cc(Br)cc(CC)c1: [CH2-]C(=O)Nc1cc(Br)cc(CC)c1; 204.9
- [NH]c1cc(C(F)(F)F)no1: [NH-]c1cc(C(F)(F)F)no1; 254.2